## Electron affinities of radicals (computed, isolated molecules, 298.15 K, ±0.02 eV)

radical	anion	electron affinity (eV)
[NH]Cc1nc(C(N)=O)cs1	[NH-]Cc1nc(C(N)=O)cs1	1.661
[NH]C(=O)c1csc(CN)n1	[NH-]C(=O)c1csc(CN)n1	3.088
COC(=O)[CH]C=NCc1ccccc1	COC(=O)[CH-]C=NCc1ccccc1	2.471
[S]c1ccccc1S	[S-]c1ccccc1S	2.707
O=C[C]1CCCCC1C1CC1	O=C[C-]1CCCCC1C1CC1	1.667
Cc1ccc(C2C=C([O])C2)cc1	Cc1ccc(C2C=C([O-])C2)cc1	2.083